Proton affinities, computed (gas phase, 298.15 K, ±0.5 kcal/mol)

**CC(C)(C)CN(C=O)CCCO**

ion formed,atom,proton affinity (kcal/mol)
CC(C)(C)CN(C=[OH+])CCCO,O,217.3

**CC(=O)NC1CCCCC1C(C)C**

ion formed,atom,proton affinity (kcal/mol)
CC(=[OH+])NC1CCCCC1C(C)C,O,219.2

**FC(F)(F)CNCC(F)(F)F**

ion formed,atom,proton affinity (kcal/mol)
FC(F)(F)C[NH2+]CC(F)(F)F,N,199.7

**CCC#CCO**

ion formed,atom,proton affinity (kcal/mol)
CCC#CC[OH2+],O,186.9

**COc1ncccc1F**

ion formed,atom,proton affinity (kcal/mol)
COc1[nH+]cccc1F,N,216.2
C[OH+]c1ncccc1F,O,182.4

**CC(C)(C)N1CCC(CO)C1**

ion formed,atom,proton affinity (kcal/mol)
CC(C)(C)[NH+]1CCC(CO)C1,N,242.2

**C=CCC(OC(C)=O)C1CO1**

ion formed,atom,proton affinity (kcal/mol)
C=CCC(OC(C)=[OH+])C1CO1,O,207.4

**CCc1ccnc(NC(C)=O)c1**

ion formed,atom,proton affinity (kcal/mol)
CCc1cc[nH+]c(NC(C)=O)c1,N,233.1
CCc1ccnc(NC(C)=[OH+])c1,O,226.3

**CC(=O)C(=O)CCC=O**

ion formed,atom,proton affinity (kcal/mol)
CC(=O)C(=[OH+])CCC=O,O,201.5
CC(=[OH+])C(=O)CCC=O,O,200.3
CC(=O)C(=O)CCC=[OH+],O,199.1

**O=C(O)CCc1cccc(-c2ccco2)c1**

ion formed,atom,proton affinity (kcal/mol)
OC(=[OH+])CCc1cccc(-c2ccco2)c1,O,203.1

**O=[N+]([O-])c1cc(O)nc(Cl)n1**

ion formed,atom,proton affinity (kcal/mol)
O=[N+]([O-])c1cc(O)nc(Cl)[nH+]1,N,200.9
O=[N+]([O-])c1cc(O)[nH+]c(Cl)n1,N,193.2
O=[N+]([O-])c1cc([OH2+])nc(Cl)n1,O,151.9